A distorted molecule, calculated forces (eV/Å, ±0.009) and positions (Å). Atoms in the order of the SMILES, hydrogens last

C=CC/C=C\C(F)(F)F:

Energy above the relaxed shape: 0.957 eV

atom Fx Fy Fz x y z
C1 -2.050 7.497 4.246 -1.821 -0.468 -2.252
C2 -3.060 0.818 -2.583 -1.063 0.100 -1.234
C3 2.212 1.825 1.574 0.170 -0.477 -0.764
C4 0.477 -1.039 0.332 0.001 -0.773 0.698
C5 -0.741 0.409 -0.110 0.619 -0.197 1.740
C6 -1.416 1.896 1.604 1.518 1.004 1.576
F7 1.213 -0.153 -0.898 2.644 0.723 1.012
F8 -0.723 -0.641 -1.749 1.839 1.544 2.828
F9 0.924 -1.832 1.280 0.926 2.061 0.835
H10 1.916 -1.312 0.242 -2.806 0.090 -2.513
H11 1.231 -4.942 -2.402 -1.619 -1.337 -2.622
H12 0.393 -1.116 -0.572 -1.400 1.070 -0.773
H13 -1.266 -0.985 -0.154 1.055 0.246 -0.871
H14 0.439 -1.163 -0.514 0.375 -1.356 -1.308
H15 0.166 0.446 0.181 -0.651 -1.635 0.886
H16 0.288 0.294 -0.477 0.391 -0.515 2.763

Bond to hydrogen, length, relaxed length, force on H away from its neighbour:
C1–H10 1.162 1.080 -2.309
C1–H11 0.966 1.083 5.624
C2–H12 1.126 1.084 -1.314
C3–H13 1.148 1.088 -1.582
C3–H14 1.054 1.092 1.321
C4–H15 1.097 1.084 -0.418
C5–H16 1.095 1.080 -0.591